# Computed deprotonation enthalpies (isolated molecules, 298.15 K, from a machine-learned potential, ±0.5 kcal/mol)

## COCC=NCC(=O)OC

| ion formed | atom | deprotonation enthalpy (kcal/mol) |
| --- | --- | --- |
| COCC=N[CH-]C(=O)OC | C | 352.9 |

## CC#CC=CC(=O)Cc1ccc(C#N)cc1

| ion formed | atom | deprotonation enthalpy (kcal/mol) |
| --- | --- | --- |
| CC#CC=CC(=O)[CH-]c1ccc(C#N)cc1 | C | 330.2 |

## CC(=O)OC1CC(=O)N(C#N)C1

| ion formed | atom | deprotonation enthalpy (kcal/mol) |
| --- | --- | --- |
| CC(=O)OC1[CH-]C(=O)N(C#N)C1 | C | 343.0 |
| [CH2-]C(=O)OC1CC(=O)N(C#N)C1 | C | 355.1 |

## N#CCNc1cccc(C#N)c1

| ion formed | atom | deprotonation enthalpy (kcal/mol) |
| --- | --- | --- |
| N#CC[N-]c1cccc(C#N)c1 | N | 338.8 |
| N#C[CH-]Nc1cccc(C#N)c1 | C | 353.8 |

## COC=CC(C=O)C(F)F

| ion formed | atom | deprotonation enthalpy (kcal/mol) |
| --- | --- | --- |
| COC=C[C-](C=O)C(F)F | C | 342.0 |

## COB(O)n1nc(N(O)CCCc2ccccc2)nc1Cl

| ion formed | atom | deprotonation enthalpy (kcal/mol) |
| --- | --- | --- |
| COB([O-])n1nc(N(O)CCCc2ccccc2)nc1Cl | O | 340.7 |
| COB(O)n1nc(N([O-])CCCc2ccccc2)nc1Cl | O | 350.8 |